Relaxed molecules, calculated positions (Å). Atoms in no particular order

atom,x (Å),y (Å),z (Å)
C1,2.413,0.225,-0.849
H2,1.461,0.061,1.117
C3,-0.883,-0.208,2.861
H4,1.447,1.741,0.543
H5,2.672,1.033,-1.530
H6,-2.333,1.338,0.210
C7,1.287,-0.655,-1.433
C8,-0.978,-0.374,-0.077
H9,-0.647,-1.215,0.541
N10,-0.245,-0.948,3.484
H11,-2.202,1.464,2.624
H12,-0.022,1.086,-1.351
C13,-1.661,0.704,2.080
C14,-1.829,-0.922,-1.199
C15,0.272,0.257,-0.703
C16,-1.721,0.624,0.745
H17,-1.377,-1.765,-1.752
C18,1.418,0.699,0.234
H19,1.209,-0.748,-2.514
H20,1.298,-1.650,-0.986
H21,3.321,-0.270,-0.519
O22,-2.901,-0.477,-1.525

Bonds of each atom but hydrogen, with their lengths:
C1: H5 1.088, C7 1.544, C18 1.545, H21 1.086
C3: N10 1.159, C13 1.431
C7: C1 1.544, C15 1.548, H19 1.088, H20 1.091
C8: H9 1.095, C14 1.511, C15 1.534, C16 1.491
N10: C3 1.159
C13: C3 1.431, H11 1.080, C16 1.339
C14: C8 1.511, H17 1.105, O22 1.206
C15: C7 1.548, C8 1.534, H12 1.093, C18 1.545
C16: H6 1.082, C8 1.491, C13 1.339
C18: C1 1.545, H2 1.090, H4 1.087, C15 1.545
O22: C14 1.206

Double bonds: C13=C16, C14=O22
Triple bond: C3#N10

SMILES: N#C/C=C\[C@@H](C=O)C1CCC1

Atoms in the order of the SMILES: N10, C3, C13, C16, C8, C14, O22, C15, C18, C1, C7

atom,x (Å),y (Å),z (Å)
H1,-1.479,-3.587,0.621
H2,-1.227,-0.234,1.915
C3,1.140,1.906,-0.908
C4,0.913,3.064,0.043
H5,-1.899,-2.361,1.938
H6,-0.189,-2.983,-1.219
C7,-0.711,-1.638,0.341
H8,1.048,-1.758,-0.890
C9,-0.022,-1.940,-0.957
N10,-0.141,0.797,0.658
F11,1.551,4.165,-0.456
O12,1.766,1.966,-1.919
O13,0.572,0.711,-0.560
H14,-0.398,-1.309,-1.759
C15,-0.686,-0.317,0.979
H16,1.312,2.827,1.028
H17,-0.150,3.270,0.139
C18,-1.401,-2.579,1.004

Bonds of each atom but hydrogen, with their lengths:
C3: C4 1.516, O12 1.191, O13 1.368
C4: C3 1.516, F11 1.367, H16 1.089, H17 1.087
C7: C9 1.500, C15 1.467, C18 1.342
C9: H6 1.088, C7 1.500, H8 1.087, H14 1.088
N10: O13 1.414, C15 1.281
F11: C4 1.367
O12: C3 1.191
O13: C3 1.368, N10 1.414
C15: H2 1.084, C7 1.467, N10 1.281
C18: H1 1.081, H5 1.081, C7 1.342

Double bonds: C3=O12, C7=C18, N10=C15

SMILES: C=C(C)/C=N\OC(=O)CF

Atoms in the order of the SMILES: C18, C7, C9, C15, N10, O13, C3, O12, C4, F11

atom,x (Å),y (Å),z (Å)
C1,1.774,2.267,0.491
C2,0.642,1.279,0.594
O3,-0.228,1.517,1.573
O4,-1.412,-0.584,0.722
H5,-1.746,-3.207,0.087
C6,-0.546,-0.701,-0.154
O7,2.629,2.160,-0.366
C8,0.550,0.240,-0.268
F9,-1.781,-3.749,-1.850
H10,-0.902,0.791,1.512
C11,-1.793,-2.742,-0.895
C12,-0.609,-1.838,-1.136
H13,1.307,0.136,-1.028
H14,0.322,-2.406,-1.073
H15,2.447,3.946,1.410
H16,-0.647,-1.424,-2.146
N17,1.733,3.242,1.421
H18,-2.733,-2.203,-0.985
H19,0.989,3.276,2.091

Bonds of each atom but hydrogen, with their lengths:
C1: C2 1.506, O7 1.215, N17 1.348
C2: C1 1.506, O3 1.331, C8 1.353
O3: C2 1.331, H10 0.993
O4: C6 1.237
C6: O4 1.237, C8 1.449, C12 1.504
O7: C1 1.215
C8: C2 1.353, C6 1.449, H13 1.078
F9: C11 1.388
C11: H5 1.088, F9 1.388, C12 1.509, H18 1.087
C12: C6 1.504, C11 1.509, H14 1.092, H16 1.092
N17: C1 1.348, H15 1.003, H19 1.002

Double bonds: C1=O7, C2=C8, O4=C6

SMILES: NC(=O)/C(O)=C/C(=O)CCF

Atoms in the order of the SMILES: N17, C1, O7, C2, O3, C8, C6, O4, C12, C11, F9

atom,x (Å),y (Å),z (Å)
O1,1.278,1.233,-0.187
H2,-0.671,1.771,1.721
H3,1.969,-1.487,2.482
C4,0.828,0.329,-0.866
H5,-1.039,-0.978,-3.029
H6,1.948,0.278,2.366
H7,1.389,2.162,-4.080
H8,-1.457,-2.199,3.248
H9,0.543,2.615,-2.581
C10,-1.219,-2.185,2.183
H11,-2.162,0.873,1.406
C12,1.371,-0.595,2.669
H13,-1.359,0.748,-2.731
H14,-2.156,-2.226,1.627
C15,-1.248,0.889,2.001
H16,-1.538,0.987,3.049
C17,1.334,1.996,-3.005
C18,0.132,-0.837,-0.141
H19,-0.655,-3.087,1.947
P20,1.055,0.213,-2.699
C21,-0.700,0.036,-3.226
H22,1.191,-0.535,3.744
H23,-0.739,0.214,-4.300
O24,-0.133,-1.841,-0.781
H25,2.282,2.290,-2.561
Si26,-0.246,-0.662,1.747

Bonds of each atom but hydrogen, with their lengths:
O1: C4 1.217
C4: O1 1.217, C18 1.539, P20 1.851
C10: H8 1.091, H14 1.090, H19 1.090, Si26 1.859
C12: H3 1.090, H6 1.089, H22 1.092, Si26 1.863
C15: H2 1.091, H11 1.091, H16 1.092, Si26 1.864
C17: H7 1.089, H9 1.090, P20 1.830, H25 1.087
C18: C4 1.539, O24 1.220, Si26 1.933
P20: C4 1.851, C17 1.830, C21 1.841
C21: H5 1.087, H13 1.089, P20 1.841, H23 1.089
O24: C18 1.220
Si26: C10 1.859, C12 1.863, C15 1.864, C18 1.933

Double bonds: O1=C4, C18=O24

SMILES: CP(C)C(=O)C(=O)[Si](C)(C)C

Atoms in the order of the SMILES: C21, P20, C17, C4, O1, C18, O24, Si26, C15, C10, C12

atom,x (Å),y (Å),z (Å)
N1,0.531,4.417,2.191
C2,0.671,-3.065,-2.769
H3,-2.533,1.171,1.109
H4,-0.487,0.635,-1.961
H5,0.781,-3.828,-0.986
H6,1.489,-3.341,-3.442
O7,-0.354,5.259,2.149
H8,1.955,-1.872,-1.533
N9,0.005,-1.260,-1.198
C10,1.141,2.048,1.940
C11,-1.505,1.416,1.341
C12,1.036,-1.752,-2.105
H13,-0.229,-2.942,-3.378
C14,0.046,-1.667,0.091
H15,-1.352,-0.733,-2.684
O16,1.702,4.646,2.453
H17,1.202,-0.989,-2.866
H18,2.157,2.319,2.179
C19,0.781,0.737,1.667
H20,-1.784,-0.172,-1.076
H21,-1.942,-1.099,0.744
H22,-1.895,3.527,1.598
C23,0.158,3.025,1.907
O24,0.421,-4.097,-1.841
C25,-0.955,-0.330,-1.754
C26,-0.543,0.407,1.366
O27,0.865,-2.501,0.476
H28,-0.818,-1.623,1.990
H29,1.531,-0.043,1.690
C30,-0.909,-1.029,1.084
C31,-1.163,2.735,1.612

Bonds of each atom but hydrogen, with their lengths:
N1: O7 1.222, O16 1.222, C23 1.469
C2: H6 1.095, C12 1.516, H13 1.094, O24 1.410
O7: N1 1.222
N9: C12 1.459, C14 1.352, C25 1.448
C10: H18 1.078, C19 1.387, C23 1.386
C11: H3 1.082, C26 1.394, C31 1.389
C12: C2 1.516, H8 1.089, N9 1.459, H17 1.090
C14: N9 1.352, O27 1.231, C30 1.518
O16: N1 1.222
C19: C10 1.387, C26 1.397, H29 1.082
C23: N1 1.469, C10 1.386, C31 1.384
O24: C2 1.410, H5 0.966
C25: H4 1.092, N9 1.448, H15 1.089, H20 1.083
C26: C11 1.394, C19 1.397, C30 1.509
O27: C14 1.231
C30: C14 1.518, H21 1.090, C26 1.509, H28 1.087
C31: C11 1.389, H22 1.079, C23 1.384

Double bonds: N1=O16, C14=O27
Aromatic bonds: C10:C19, C10:C23, C11:C26, C11:C31, C19:C26, C23:C31

SMILES: CN(CCO)C(=O)Cc1ccc([N+](=O)[O-])cc1

Atoms in the order of the SMILES: C25, N9, C12, C2, O24, C14, O27, C30, C26, C11, C31, C23, N1, O16, O7, C10, C19

atom,x (Å),y (Å),z (Å)
H1,-0.117,1.703,0.966
H2,-0.287,-1.325,0.459
H3,-1.979,1.247,2.549
N4,1.795,0.970,-0.852
O5,1.546,1.827,-1.665
H6,-1.874,-0.529,2.166
C7,0.289,-0.395,0.463
C8,-0.606,0.743,0.872
H9,0.120,0.002,-1.665
H10,-2.455,1.730,0.122
C11,-2.022,0.775,0.373
H12,1.160,-2.297,-1.353
C13,-1.737,0.486,1.823
H14,-2.349,-0.050,-0.244
H15,2.190,-1.237,-2.322
C16,0.893,-0.211,-0.923
H17,2.573,-1.528,-0.621
C18,1.761,-1.389,-1.333
H19,1.099,-0.523,1.184

Bonds of each atom but hydrogen, with their lengths:
N4: O5 1.207, C16 1.488
O5: N4 1.207
C7: H2 1.094, C8 1.504, C16 1.523, H19 1.092
C8: H1 1.081, C7 1.504, C11 1.502, C13 1.500
C11: C8 1.502, H10 1.078, C13 1.506, H14 1.081
C13: H3 1.079, H6 1.080, C8 1.500, C11 1.506
C16: N4 1.488, C7 1.523, H9 1.092, C18 1.520
C18: H12 1.089, H15 1.089, C16 1.520, H17 1.089

Double bond: N4=O5

SMILES: C[C@@H](CC1CC1)N=O

Atoms in the order of the SMILES: C18, C16, C7, C8, C13, C11, N4, O5